Bonds broken and formed, computed (gas phase, 298.15 K, bond dissociation enthalpies in kJ/mol, machine-learned potential, ±2 kJ/mol)

COC(CC#N)OC + S (hydrogen sulfide) -> N#CCS + COCOC: ΔH 44.5 kJ/mol
  broken: C-C in COC(CC#N)OC 339.7, S-H in S (hydrogen sulfide) 380.5
  formed: C-S in N#CCS 269.4, C-H in COCOC 406.3

C=CC=CC=CC#N + N (ammonia) -> N#CN + C=CC=CC=C: ΔH 53.1 kJ/mol
  broken: C-C in C=CC=CC=CC#N 561.7, N-H in N (ammonia) 448.6
  formed: C-N in N#CN 489.3, C-H in C=CC=CC=C 467.9